Calculated tautomers (gas phase, 298.15 K, ±0.5 to 1 kcal/mol)

tautomer A: tautomer B | ΔH (A to B) (kcal/mol) | ΔG (A to B) (kcal/mol) | B at equilibrium (%)
NC(=O)c1nc(B(O)O)c(COC2CCNC2)o1: N=C(O)c1nc(B(O)O)c(COC2CCNC2)o1 | 12.5 | 13.2 | <1
CCc1cc(C(C)C)[nH]n1: CCc1cc(C(C)C)n[nH]1 | -0.3 | -0.3 | 61
CC(C)CC(=O)Nc1cccc(Cl)c1: CC(C)C=C(O)Nc1cccc(Cl)c1 | 24.6 | 24.2 | <1
CC(C)CC(=O)Nc1cccc(Cl)c1: CC(C)CC(O)=Nc1cccc(Cl)c1 | 10.9 | 10.9 | <1
CSCNC(=O)OCCc1ccccc1: CSCN=C(O)OCCc1ccccc1 | 19.5 | 18.9 | <1
CC(C)c1c[nH]c2cc(C=O)ccc12: CC(C)C1=c2ccc(=CO)cc2N=C1 | 30.2 | 30.1 | <1
CC(C)c1c[nH]c2cc(C=O)ccc12: CC(C)C1C=Nc2cc(C=O)ccc21 | 11.6 | 11.6 | <1
CC(C)c1c[nH]c2cc(C=O)ccc12: CC(C)C1=C2C=CC(C=O)C=C2N=C1 | 36.5 | 35.8 | <1
COC(=O)c1ccnc(C(=O)NC2CCCC(NN)N2C(N)=O)c1: COC(=O)c1ccnc(C(O)=NC2CCCC(NN)N2C(N)=O)c1 | 11.8 | 11.0 | <1
COC(=O)c1ccnc(C(=O)NC2CCCC(NN)N2C(N)=O)c1: COC(=O)c1ccnc(C(=O)NC2CCCC(NN)N2C(=N)O)c1 | 19.0 | 17.8 | <1
COC(=O)c1ccnc(C(=O)NC2CCCC(NN)N2C(N)=O)c1: COC(=O)c1ccnc(C(O)=NC2CCCC(NN)N2C(=N)O)c1 | 34.6 | 33.8 | <1